Effects of one substituent, computed (isolated molecules, 298.15 K, ±0.6 kcal/mol):

Bond dissociation enthalpy:

substituent	molecule	product	bond dissociation enthalpy (kcal/mol)
aminomethyl	NCc1ccc(Cc2ccccc2)cc1	NCc1[c]cc(Cc2ccccc2)cc1 + [H]	112.2
formyl	O=Cc1ccc(Cc2ccccc2)cc1	O=Cc1[c]cc(Cc2ccccc2)cc1 + [H]	113.2
cyano	N#Cc1ccc(Cc2ccccc2)cc1	N#Cc1[c]cc(Cc2ccccc2)cc1 + [H]	114.3
nitrooxy	O=[N+]([O-])Oc1ccc(Cc2ccccc2)cc1	O=[N+]([O-])Oc1[c]cc(Cc2ccccc2)cc1 + [H]	114.7
nitro	O=[N+]([O-])c1ccc(Cc2ccccc2)cc1	O=[N+]([O-])c1[c]cc(Cc2ccccc2)cc1 + [H]	115.3

substituent	molecule	product	bond dissociation enthalpy (kcal/mol)
methoxy	COCOC(=O)C(N)C(=O)OC	COCOC(=O)C([NH])C(=O)OC + [H]	101.9
aminomethyl	COC(=O)C(N)C(=O)OCCN	COC(=O)C([NH])C(=O)OCCN + [H]	102.0
ethyl	CCCOC(=O)C(N)C(=O)OC	CCCOC(=O)C([NH])C(=O)OC + [H]	102.6
methoxycarbonyl	COC(=O)COC(=O)C(N)C(=O)OC	COC(=O)COC(=O)C([NH])C(=O)OC + [H]	103.0
acetoxy	COC(=O)C(N)C(=O)OCOC(C)=O	COC(=O)C([NH])C(=O)OCOC(C)=O + [H]	103.7

Hydrolysis of the C(=O)-N bond with O:

substituent	molecule	product	reaction enthalpy (kcal/mol)
H	NCNC(=O)c1ccccc1	NCN + O=C(O)c1ccccc1	5.7
hydroxymethyl	NCNC(=O)c1cccc(CO)c1	NCN + O=C(O)c1cccc(CO)c1	5.9
chloro	NCNC(=O)c1cccc(Cl)c1	NCN + O=C(O)c1cccc(Cl)c1	6.0
trifluoromethyl	NCNC(=O)c1cccc(C(F)(F)F)c1	NCN + O=C(O)c1cccc(C(F)(F)F)c1	6.1
cyano	N#Cc1cccc(C(=O)NCN)c1	N#Cc1cccc(C(=O)O)c1 + NCN	6.2